**Proton affinities, computed (isolated molecules, 298.15 K, machine-learned potential, ±0.02 eV)**

**COC1COC(C(=O)O)C1**

| ion formed | atom | proton affinity (eV) |
| --- | --- | --- |
| C[OH+]C1COC(C(=O)O)C1 | O | 9.059 |
| COC1COC(C(O)=[OH+])C1 | O | 9.056 |
| COC1C[OH+]C(C(=O)O)C1 | O | 8.740 |

**COC1COC(C(C)(C)C)C1**

| ion formed | atom | proton affinity (eV) |
| --- | --- | --- |
| COC1C[OH+]C(C(C)(C)C)C1 | O | 8.906 |
| C[OH+]C1COC(C(C)(C)C)C1 | O | 8.725 |